# Calculated bond lengths and angles (gas phase, atoms numbered as in the SMILES, hydrogens last)

## O=C(O)N1C[C@H](c2ccccc2)CC1=O

bond	length (Å)
O1=C2	1.198
C2-O3	1.323
C2-N4	1.411
N4-C5	1.461
C5-C6	1.537
C6-C7	1.504
C7:C8	1.397
C8:C9	1.389
C9:C10	1.392
C10:C11	1.389
C11:C12	1.392
C6-C13	1.534
C13-C14	1.508
C14=O15	1.220
C14-N4	1.373
C12:C7	1.393

angle	value (degrees)
O1-C2-O3	124.7
O1-C2-N4	120.7
O3-C2-N4	114.6
C2-N4-C5	120.8
C2-N4-C14	126.0
C5-N4-C14	113.0
N4-C5-C6	102.8
C5-C6-C7	114.1
C5-C6-C13	103.1
C7-C6-C13	115.4
C6-C7-C8	121.1
C6-C7-C12	120.2
C8-C7-C12	118.7
C7-C8-C9	120.7

## CC(=O)N/C=C\C=N\S(C)(=O)=O

bond	length (Å)
C1-C2	1.503
C2=O3	1.209
C2-N4	1.392
N4-C5	1.360
C5=C6	1.357
C6-C7	1.433
C7=N8	1.296
N8-S9	1.668
S9-C10	1.760
S9=O11	1.433
S9=O12	1.427

angle	value (degrees)
C1-C2-O3	124.3
C1-C2-N4	113.9
O3-C2-N4	121.8
C2-N4-C5	122.0
N4-C5-C6	124.4
C5-C6-C7	124.3
C6-C7-N8	122.6
C7-N8-S9	116.1
N8-S9-C10	100.5
N8-S9-O11	111.1
N8-S9-O12	106.6
C10-S9-O11	108.4
C10-S9-O12	108.6
O11-S9-O12	120.0